Calculated vibrations (isolated molecules, harmonic)

**CC(=O)N(C(C)C)[C@@H]1CCCCN1, C10H20N2O**

Frequencies (harmonic, cm-1): 56, 57, 86, 94, 147, 201, 214, 219, 231, 242, 251, 308, 323, 354, 367, 440, 464, 493, 508, 522, 565, 606, 616, 760, 828, 832, 868, 899, 910, 931, 947, 956, 967, 975, 1024, 1056, 1071, 1080, 1094, 1106, 1142, 1162, 1164, 1193, 1206, 1244, 1248, 1294, 1322, 1345, 1356, 1366, 1369, 1378, 1389, 1392, 1396, 1409, 1416, 1426, 1478, 1481, 1487, 1490, 1492, 1495, 1497, 1500, 1502, 1507, 1513, 1515, 1701, 3009, 3010, 3026, 3036, 3039, 3042, 3044, 3050, 3075, 3079, 3089, 3109, 3112, 3115, 3122, 3123, 3128, 3140, 3169, 3499
Zero-point energy: 188.1 kcal/mol
Entropy at 298.15 K (vibrations below 60 cm^-1 counted as 60): 484.4 J/(mol K)
Rotational constants (GHz): 1.129, 0.589, 0.507

**CC(=O)O[C@@H](O)CC(=O)C[C@@H]1CO1, C8H12O5**

Frequencies (harmonic, cm-1): 2, 38, 58, 63, 76, 90, 133, 151, 194, 206, 275, 334, 354, 399, 425, 483, 529, 556, 565, 628, 645, 711, 785, 839, 862, 872, 935, 962, 965, 1000, 1040, 1059, 1076, 1093, 1110, 1136, 1163, 1172, 1185, 1222, 1258, 1281, 1294, 1300, 1317, 1390, 1398, 1423, 1444, 1446, 1468, 1480, 1487, 1493, 1534, 1771, 1782, 3059, 3063, 3066, 3094, 3110, 3116, 3123, 3142, 3142, 3183, 3213, 3785
Zero-point energy: 125.9 kcal/mol
Entropy at 298.15 K (vibrations below 60 cm^-1 counted as 60): 501.1 J/(mol K)
Rotational constants (GHz): 1.950, 0.345, 0.313